## Calculated bond dissociation enthalpies of C=CCCC(=O)CO (isolated molecules, 298.15 K, machine-learned potential, ±0.5 kcal/mol)

| bond | radicals formed | bond dissociation enthalpy (kcal/mol) |
| --- | --- | --- |
| C-H | [CH]=CCCC(=O)CO + [H] (hydrogen atom) | 111.1 |
| C-H | C=[C]CCC(=O)CO + [H] (hydrogen atom) | 108.1 |
| O-H | C=CCCC(=O)C[O] + [H] (hydrogen atom) | 107.8 |
| C-C | [CH]=C (vinyl radical) + [CH2]CC(=O)CO | 100.5 |
| C-H | C=CC[CH]C(=O)CO + [H] (hydrogen atom) | 92.0 |
| C-O | [CH2]C(=O)CCC=C + [OH] (hydroxyl radical) | 90.2 |
| C-C | [CH2]CC=C + O=[C]CO | 87.1 |
| C-H | C=C[CH]CC(=O)CO + [H] (hydrogen atom) | 85.7 |
| C-C | C=CCC[C]=O + [CH2]O | 82.5 |
| C-H | C=CCCC(=O)[CH]O + [H] (hydrogen atom) | 80.9 |
| C-C | [CH2]C=C (allyl radical) + [CH2]C(=O)CO | 69.4 |